Calculated effects of one substituent (isolated molecules, 298.15 K, machine-learned potential, ±2 kJ/mol)

Bond dissociation enthalpy:

| substituent | molecule | product | bond dissociation enthalpy (kJ/mol) |
| --- | --- | --- | --- |
| silyl | C#CCC([SiH3])OC(C)=O | C#CC[CH][SiH3] + CC([O])=O | 349 |
| methyl | C#CCC(C)OC(C)=O | C#CC[CH]C + CC([O])=O | 380 |
| aminomethyl | C#CCC(CN)OC(C)=O | C#CC[CH]CN + CC([O])=O | 382 |
| fluoro | C#CCC(F)OC(C)=O | C#CC[CH]F + CC([O])=O | 399 |
| H | C#CCCOC(C)=O | C#CC[CH2] + CC([O])=O | 375 |
| 4-chlorophenyl | C#CCC(OC(C)=O)c1ccc(Cl)cc1 | C#CC[CH]c1ccc(Cl)cc1 + CC([O])=O | 326 |

Deprotonation enthalpy:

| substituent | molecule | product | deprotonation enthalpy (kJ/mol) |
| --- | --- | --- | --- |
| aminomethyl | NCCC(=O)C(O)O | NCCC(=O)C([O-])O | 1490 |
| propynyl | CC#CCC(=O)C(O)O | CC#CCC(=O)C([O-])O | 1466 |
| 4-pyridyl | O=C(Cc1ccncc1)C(O)O | O=C(Cc1ccncc1)C([O-])O | 1452 |
| trifluoromethoxy | O=C(COC(F)(F)F)C(O)O | O=C(COC(F)(F)F)C([O-])O | 1454 |
| H | CC(=O)C(O)O | CC(=O)C([O-])O | 1497 |
| chloro | O=C(CCl)C(O)O | O=C(CCl)C([O-])O | 1447 |
| acetoxy | CC(=O)OCC(=O)C(O)O | CC(=O)OCC(=O)C([O-])O | 1472 |

| substituent | molecule | product | deprotonation enthalpy (kJ/mol) |
| --- | --- | --- | --- |
| methylsulfonyl | CS(=O)(=O)CC(=O)CCN | CS(=O)(=O)[CH-]C(=O)CCN | 1421 |
| benzyl | NCCC(=O)CCc1ccccc1 | NCCC(=O)[CH-]Cc1ccccc1 | 1491 |
| nitro | NCCC(=O)C[N+](=O)[O-] | NCCC(=O)[CH-][N+](=O)[O-] | 1376 |
| vinyl | C=CCC(=O)CCN | C=C[CH-]C(=O)CCN | 1460 |
| chloro | NCCC(=O)CCl | NCCC(=O)[CH-]Cl | 1483 |
| acetyl | CC(=O)CC(=O)CCN | CC(=O)[CH-]C(=O)CCN | 1418 |
| fluoro | NCCC(=O)CF | NCCC(=O)[CH-]F | 1510 |
| H | CC(=O)CCN | [CH2-]C(=O)CCN | 1525 |
| ethyl | CCCC(=O)CCN | CC[CH-]C(=O)CCN | 1518 |
| bromo | NCCC(=O)CBr | NCCC(=O)[CH-]Br | 1481 |
| formyl | NCCC(=O)CC=O | NCCC(=O)[CH-]C=O | 1404 |
| tert-butyl | CC(C)(C)CC(=O)CCN | CC(C)(C)[CH-]C(=O)CCN | 1506 |
| propargyl | C#CCCC(=O)CCN | C#CC[CH-]C(=O)CCN | 1500 |
| amino | NCCC(=O)CN | N[CH-]C(=O)CCN | 1509 |
| cyclopropyl | NCCC(=O)CC1CC1 | NCCC(=O)[CH-]C1CC1 | 1513 |
| dimethylamino | CN(C)CC(=O)CCN | CN(C)[CH-]C(=O)CCN | 1508 |
| cyano | N#CCC(=O)CCN | N#C[CH-]C(=O)CCN | 1399 |
| hydroxy | NCCC(=O)CO | NCCC(=O)[CH-]O | 1499 |
| methoxycarbonyl | COC(=O)CC(=O)CCN | COC(=O)[CH-]C(=O)CCN | 1423 |
| mercapto | NCCC(=O)CS | NCCC(=O)[CH-]S | 1478 |
| methyl | CCC(=O)CCN | C[CH-]C(=O)CCN | 1525 |
| trifluoromethyl | NCCC(=O)CC(F)(F)F | NCCC(=O)[CH-]C(F)(F)F | 1449 |
| isopropyl | CC(C)CC(=O)CCN | CC(C)[CH-]C(=O)CCN | 1514 |
| carboxy | NCCC(=O)CC(=O)O | NCCC(=O)[CH-]C(=O)O | 1380 |
| hydroxymethyl | NCCC(=O)CCO | NCCC(=O)[CH-]CO | 1484 |
| methylthio | CSCC(=O)CCN | CS[CH-]C(=O)CCN | 1479 |
| methoxy | COCC(=O)CCN | CO[CH-]C(=O)CCN | 1516 |
| carbamoyl | NCCC(=O)CC(N)=O | NCCC(=O)[CH-]C(N)=O | 1416 |
| ethynyl | C#CCC(=O)CCN | C#C[CH-]C(=O)CCN | 1450 |
| acetamido | CC(=O)NCC(=O)CCN | CC(=O)N[CH-]C(=O)CCN | 1463 |
| phenyl | NCCC(=O)Cc1ccccc1 | NCCC(=O)[CH-]c1ccccc1 | 1465 |
| acetoxy | CC(=O)OCC(=O)CCN | CC(=O)O[CH-]C(=O)CCN | 1505 |